Computed positions (Å), relaxed molecules. Atoms in the order of the SMILES, hydrogens last

C#CCC/C(F)=N/O:

{"atoms": ["C", "C", "C", "C", "C", "F", "N", "O", "H", "H", "H", "H", "H", "H"],
 "positions": [[2.832, 1.848, -0.825], [2.057, 1.088, -0.302], [1.093, 0.171, 0.299], [-0.21, 0.121, -0.512], [-1.168, -0.857, 0.061], [-0.751, -2.125, 0.045], [-2.29, -0.522, 0.541], [-3.001, -1.623, 1.022], [3.524, 2.515, -1.275], [1.528, -0.826, 0.359], [0.873, 0.49, 1.319], [-0.688, 1.096, -0.526], [0.015, -0.166, -1.538], [-3.811, -1.214, 1.332]]}

Bonds of each atom but hydrogen, with their lengths:
C1: C2 1.205, H9 1.061
C2: C1 1.205, C3 1.460
C3: C2 1.460, C4 1.536, H10 1.089, H11 1.091
C4: C3 1.536, C5 1.484, H12 1.086, H13 1.089
C5: C4 1.484, F6 1.335, N7 1.266
F6: C5 1.335
N7: C5 1.266, O8 1.396
O8: N7 1.396, H14 0.959

Double bond: C5=N7
Triple bond: C1#C2

Angles: C1–C2–C3 178°, C2–C3–C4 111°, C3–C4–C5 111°, C4–C5–F6 115°, C4–C5–N7 123°, F6–C5–N7 122°, C5–N7–O8 112°

[N-]=[N+]=NC(=O)C[C@H](O)Cc1ccccc1:

{"atoms": ["N", "N", "N", "C", "O", "C", "C", "O", "C", "C", "C", "C", "C", "C", "C", "H", "H", "H", "H", "H", "H", "H", "H", "H", "H", "H"],
 "positions": [[-5.277, -0.082, -2.563], [-4.186, 0.049, -2.334], [-2.947, 0.151, -2.177], [-2.621, 0.694, -0.908], [-3.454, 1.01, -0.089], [-1.138, 0.831, -0.726], [-0.769, 1.215, 0.699], [-1.306, 2.479, 1.04], [0.739, 1.315, 0.883], [1.442, 0.008, 0.645], [1.33, -1.032, 1.57], [1.941, -2.258, 1.34], [2.677, -2.466, 0.177], [2.8, -1.437, -0.748], [2.185, -0.21, -0.514], [-0.787, 1.599, -1.42], [-0.665, -0.107, -1.023], [-1.159, 0.447, 1.378], [-2.263, 2.386, 1.006], [1.118, 2.081, 0.204], [0.918, 1.666, 1.899], [0.766, -0.875, 2.481], [1.845, -3.052, 2.069], [3.153, -3.419, -0.001], [3.375, -1.586, -1.651], [2.286, 0.589, -1.237]]}

Bonds of each atom but hydrogen, with their lengths:
N1: N2 1.122
N2: N1 1.122, N3 1.253
N3: N2 1.253, C4 1.418
C4: N3 1.418, O5 1.210, C6 1.500
O5: C4 1.210
C6: C4 1.500, C7 1.521, H16 1.093, H17 1.092
C7: C6 1.521, O8 1.415, C9 1.522, H18 1.097
O8: C7 1.415, H19 0.962
C9: C7 1.522, C10 1.503, H20 1.092, H21 1.090
C10: C9 1.503, C11 1.396, C15 1.394
C11: C10 1.396, C12 1.389, H22 1.083
C12: C11 1.389, C13 1.392, H23 1.082
C13: C12 1.392, C14 1.389, H24 1.080
C14: C13 1.389, C15 1.392, H25 1.081
C15: C10 1.394, C14 1.392, H26 1.082

Double bonds: N1=N2, N2=N3, C4=O5
Aromatic bonds: C10:C11, C10:C15, C11:C12, C12:C13, C13:C14, C14:C15

Angles: N1–N2–N3 175°, N2–N3–C4 112°, N3–C4–O5 123°, N3–C4–C6 112°, O5–C4–C6 125°, C4–C6–C7 112°, C6–C7–O8 111°, C6–C7–C9 112°, O8–C7–C9 107°, C7–C9–C10 113°, C9–C10–C11 120°, C9–C10–C15 121°, C11–C10–C15 118°, C10–C11–C12 121°, C11–C12–C13 120°, C12–C13–C14 120°, C13–C14–C15 120°, C10–C15–C14 121°

C#CC[C@H]1C(=O)N[C@@H]1C(F)F:

{"atoms": ["C", "C", "C", "C", "C", "O", "N", "C", "C", "F", "F", "H", "H", "H", "H", "H", "H", "H"],
 "positions": [[-0.306, 0.034, 3.048], [-0.921, -0.038, 2.015], [-1.623, -0.122, 0.736], [-0.736, 0.253, -0.443], [-0.034, 1.621, -0.34], [-0.389, 2.751, -0.163], [1.2, 1.036, -0.505], [0.695, -0.334, -0.493], [1.039, -1.103, -1.737], [2.371, -1.367, -1.762], [0.389, -2.295, -1.718], [0.215, 0.103, 3.971], [-2.009, -1.132, 0.598], [-2.479, 0.555, 0.75], [-1.282, 0.135, -1.378], [2.12, 1.395, -0.312], [0.972, -0.913, 0.389], [0.78, -0.576, -2.655]]}

Bonds of each atom but hydrogen, with their lengths:
C1: C2 1.204, H12 1.062
C2: C1 1.204, C3 1.461
C3: C2 1.461, C4 1.522, H13 1.090, H14 1.091
C4: C3 1.522, C5 1.541, C8 1.548, H15 1.089
C5: C4 1.541, O6 1.198, N7 1.376
O6: C5 1.198
N7: C5 1.376, C8 1.460, H16 1.006
C8: C4 1.548, N7 1.460, C9 1.502, H17 1.091
C9: C8 1.502, F10 1.358, F11 1.358, H18 1.090
F10: C9 1.358
F11: C9 1.358

Double bond: C5=O6
Triple bond: C1#C2

Angles: C1–C2–C3 178°, C2–C3–C4 113°, C3–C4–C5 116°, C3–C4–C8 118°, C5–C4–C8 85°, C4–C5–O6 135°, C4–C5–N7 91°, O6–C5–N7 133°, C5–N7–C8 95°, C4–C8–N7 88°, C4–C8–C9 116°, N7–C8–C9 113°, C8–C9–F10 110°, C8–C9–F11 109°, F10–C9–F11 107°

NC(=O)c1ccc(S)o1:

{"atoms": ["N", "C", "O", "C", "C", "C", "C", "S", "O", "H", "H", "H", "H", "H"],
 "positions": [[-0.08, 1.455, -2.223], [0.728, 0.464, -1.771], [1.676, 0.025, -2.395], [0.388, -0.066, -0.442], [0.97, -1.034, 0.308], [0.217, -1.122, 1.518], [-0.773, -0.195, 1.407], [-2.09, 0.325, 2.425], [-0.693, 0.461, 0.224], [0.11, 1.84, -3.128], [-0.86, 1.78, -1.686], [1.833, -1.604, 0.016], [0.386, -1.779, 2.352], [-1.812, -0.551, 3.395]]}

Bonds of each atom but hydrogen, with their lengths:
N1: C2 1.356, H10 1.002, H11 1.001
C2: N1 1.356, O3 1.217, C4 1.471
O3: C2 1.217
C4: C2 1.471, C5 1.356, O9 1.375
C5: C4 1.356, C6 1.428, H12 1.075
C6: C5 1.428, C7 1.361, H13 1.075
C7: C6 1.361, S8 1.744, O9 1.355
S8: C7 1.744, H14 1.336
O9: C4 1.375, C7 1.355

Double bond: C2=O3
Aromatic bonds: C4:C5, C4:O9, C5:C6, C6:C7, C7:O9

Angles: N1–C2–O3 124°, N1–C2–C4 115°, O3–C2–C4 121°, C2–C4–C5 131°, C2–C4–O9 119°, C5–C4–O9 110°, C4–C5–C6 107°, C5–C6–C7 106°, C6–C7–S8 135°, C6–C7–O9 111°, S8–C7–O9 114°, C4–O9–C7 106°